# Conformers, calculated (gas phase, atoms numbered as in the SMILES, hydrogens last, ±0.4 kJ/mol)

## N#CCCCCCS

{"conformer": "1", "shape": "C2-C3-C4-C5 -63°; C3-C4-C5-C6 179°; C4-C5-C6-C7 178°; C5-C6-C7-S8 -66°; C6-C7-S8-H19 -67°", "energy_above_the_lowest_kj_per_mol": 0.00}
{"conformer": "2", "shape": "C2-C3-C4-C5 61°; C3-C4-C5-C6 178°; C4-C5-C6-C7 -177°; C5-C6-C7-S8 -68°; C6-C7-S8-H19 70°", "energy_above_the_lowest_kj_per_mol": 1.01}
{"conformer": "3", "shape": "C2-C3-C4-C5 -55°; C3-C4-C5-C6 -59°; C4-C5-C6-C7 -174°; C5-C6-C7-S8 66°; C6-C7-S8-H19 68°", "energy_above_the_lowest_kj_per_mol": 1.30}
{"conformer": "4", "shape": "C2-C3-C4-C5 -179°; C3-C4-C5-C6 -180°; C4-C5-C6-C7 -176°; C5-C6-C7-S8 -66°; C6-C7-S8-H19 72°", "energy_above_the_lowest_kj_per_mol": 1.81}
{"conformer": "5", "shape": "C2-C3-C4-C5 -65°; C3-C4-C5-C6 179°; C4-C5-C6-C7 175°; C5-C6-C7-S8 63°; C6-C7-S8-H19 64°", "energy_above_the_lowest_kj_per_mol": 2.12}

## O=C(NCF)N[C@@H]1CO1

{"conformer": "1", "shape": "O1-C2-N3-C4 9°; C2-N3-C4-F5 83°; O1-C2-N6-C7 157°; C2-N6-C7-C8 147°; hydrogen bond N3-H···O9 2.25 Å", "energy_above_the_lowest_kj_per_mol": 0.00}
{"conformer": "2", "shape": "O1-C2-N3-C4 -8°; C2-N3-C4-F5 -97°; O1-C2-N6-C7 153°; C2-N6-C7-C8 148°; hydrogen bond N3-H···O9 2.23 Å", "energy_above_the_lowest_kj_per_mol": 0.84}
{"conformer": "3", "shape": "O1-C2-N3-C4 -168°; C2-N3-C4-F5 -75°; O1-C2-N6-C7 5°; C2-N6-C7-C8 -166°", "energy_above_the_lowest_kj_per_mol": 3.43}
{"conformer": "4", "shape": "O1-C2-N3-C4 160°; C2-N3-C4-F5 102°; O1-C2-N6-C7 153°; C2-N6-C7-C8 179°", "energy_above_the_lowest_kj_per_mol": 11.91}

## CN(C=O)COc1ccccc1

{"conformer": "1", "shape": "C1-N2-C3-O4 179°; C1-N2-C5-O6 58°; N2-C5-O6-C7 72°; C5-O6-C7-C8 8°", "energy_above_the_lowest_kj_per_mol": 0.00}
{"conformer": "2", "shape": "C1-N2-C3-O4 -5°; C1-N2-C5-O6 -69°; N2-C5-O6-C7 -72°; C5-O6-C7-C8 95°", "energy_above_the_lowest_kj_per_mol": 5.74}
{"conformer": "3", "shape": "C1-N2-C3-O4 6°; C1-N2-C5-O6 71°; N2-C5-O6-C7 -176°; C5-O6-C7-C8 -5°", "energy_above_the_lowest_kj_per_mol": 5.95}

## NC(=O)c1nccc(C2CC2)n1

{"conformer": "1", "shape": "H13-N1-C2-O3 -178°; N1-C2-C4-N5 -2°; C7-C8-C9-C10 -146°", "energy_above_the_lowest_kj_per_mol": 0.00}
{"conformer": "2", "shape": "H13-N1-C2-O3 -2°; N1-C2-C4-N5 178°; C7-C8-C9-C10 -147°", "energy_above_the_lowest_kj_per_mol": 5.27}
{"conformer": "3", "shape": "H13-N1-C2-O3 -179°; N1-C2-C4-N5 -1°; C7-C8-C9-C10 35°", "energy_above_the_lowest_kj_per_mol": 9.85}
{"conformer": "4", "shape": "H13-N1-C2-O3 179°; N1-C2-C4-N5 -180°; C7-C8-C9-C10 34°", "energy_above_the_lowest_kj_per_mol": 11.49}

## O=C(O)c1ncns1

{"conformer": "1", "shape": "O1-C2-O3-H9 180°; O1-C2-C4-N5 -180°; hydrogen bond O3-H···N5 2.15 Å", "energy_above_the_lowest_kj_per_mol": 0.00}
{"conformer": "2", "shape": "O1-C2-O3-H9 0°; O1-C2-C4-N5 -179°", "energy_above_the_lowest_kj_per_mol": 5.56}
{"conformer": "3", "shape": "O1-C2-O3-H9 0°; O1-C2-C4-N5 0°", "energy_above_the_lowest_kj_per_mol": 8.76}

## C=C[C@@H](CCl)O/C=C\CF

{"conformer": "1", "shape": "C1-C2-C3-C4 117°; C2-C3-C4-Cl5 -174°; C2-C3-O6-C7 73°; C3-O6-C7-C8 -166°; C7-C8-C9-F10 123°", "energy_above_the_lowest_kj_per_mol": 0.00}
{"conformer": "2", "shape": "C1-C2-C3-C4 117°; C2-C3-C4-Cl5 -176°; C2-C3-O6-C7 74°; C3-O6-C7-C8 164°; C7-C8-C9-F10 -127°", "energy_above_the_lowest_kj_per_mol": 1.08}
{"conformer": "3", "shape": "C1-C2-C3-C4 112°; C2-C3-C4-Cl5 -71°; C2-C3-O6-C7 159°; C3-O6-C7-C8 169°; C7-C8-C9-F10 121°", "energy_above_the_lowest_kj_per_mol": 4.37}
{"conformer": "4", "shape": "C1-C2-C3-C4 -129°; C2-C3-C4-Cl5 62°; C2-C3-O6-C7 164°; C3-O6-C7-C8 143°; C7-C8-C9-F10 -131°", "energy_above_the_lowest_kj_per_mol": 4.72}
{"conformer": "5", "shape": "C1-C2-C3-C4 111°; C2-C3-C4-Cl5 61°; C2-C3-O6-C7 167°; C3-O6-C7-C8 147°; C7-C8-C9-F10 115°", "energy_above_the_lowest_kj_per_mol": 5.63}